Calculated positions (Å), relaxed molecules. Atoms in the order of the SMILES, hydrogens last

Positions:
O1 2.560 -1.223 0.604
N2 1.545 -0.846 -0.256
C3 0.444 -0.612 0.335
Cl4 0.234 -0.747 2.045
C5 -0.751 -0.203 -0.457
C6 -1.216 1.194 -0.119
F7 -0.265 2.094 -0.470
F8 -2.328 1.473 -0.846
H9 3.300 -1.349 0.004
H10 -1.575 -0.888 -0.258
H11 -0.500 -0.235 -1.515
H12 -1.450 1.342 0.934

SMILES: O/N=C(\Cl)CC(F)F

---

Positions:
C1 0.043 -1.259 -3.162
O2 0.027 -0.551 -1.942
C3 0.829 -1.179 -0.971
C4 0.798 -0.331 0.284
O5 1.694 -0.928 1.189
C6 -0.619 -0.269 0.844
S7 -0.789 0.905 2.160
C8 -0.822 2.472 1.346
O9 0.418 0.851 2.949
O10 -2.058 0.708 2.793
H11 -0.585 -0.716 -3.861
H12 1.058 -1.324 -3.563
H13 -0.350 -2.271 -3.034
H14 1.866 -1.266 -1.310
H15 0.458 -2.186 -0.746
H16 1.131 0.678 0.011
H17 1.628 -0.437 2.018
H18 -0.887 -1.228 1.292
H19 -1.346 -0.013 0.074
H20 -0.878 3.210 2.143
H21 0.090 2.607 0.772
H22 -1.704 2.525 0.715

SMILES: COC[C@H](O)CS(C)(=O)=O

---

Positions:
C1 2.045 0.715 -0.634
Si2 1.121 0.260 0.920
C3 1.975 0.957 2.425
C4 0.957 -1.590 1.064
C5 -0.601 1.054 0.842
C6 -1.362 0.658 -0.376
N7 -1.448 1.248 -1.498
O8 -1.976 -0.537 -0.202
C9 -2.709 -0.999 -1.330
C10 -1.800 -1.376 -2.477
O11 -2.223 -1.721 -3.550
H12 3.034 0.255 -0.646
H13 1.511 0.381 -1.525
H14 2.182 1.795 -0.713
H15 2.064 2.043 2.363
H16 1.427 0.717 3.336
H17 2.982 0.548 2.526
H18 0.444 -2.012 0.199
H19 0.387 -1.866 1.951
H20 1.939 -2.058 1.135
H21 -0.476 2.138 0.852
H22 -1.158 0.764 1.734
H23 -0.938 2.125 -1.479
H24 -3.236 -1.888 -0.990
H25 -3.421 -0.251 -1.672
H26 -0.719 -1.360 -2.252

SMILES: C[Si](C)(C)CC(=N)OCC=O

---

Positions:
C1 2.464 0.938 1.090
C2 1.148 1.367 0.524
O3 0.252 1.893 1.118
O4 1.111 1.097 -0.818
C5 -0.080 1.213 -1.511
S6 -0.089 2.046 -2.891
C7 -1.236 0.428 -0.958
C8 -0.871 -1.009 -0.666
C9 -1.803 -1.827 0.178
C10 -0.457 -1.429 0.718
H11 2.535 -0.147 1.035
H12 2.537 1.265 2.120
H13 3.274 1.354 0.496
H14 -2.037 0.483 -1.693
H15 -1.580 0.913 -0.044
H16 -0.393 -1.530 -1.484
H17 -2.668 -1.326 0.588
H18 -1.960 -2.858 -0.094
H19 0.297 -2.196 0.809
H20 -0.441 -0.674 1.488

SMILES: CC(=O)OC(=S)CC1CC1